**Geometry, calculated (gas phase, Å, at the energy minimum)**

21
C8H7F3O3
H -3.000 0.976 -2.623
C 1.695 -1.777 0.583
H 1.546 2.484 3.127
H 2.002 0.906 0.089
H -3.676 -0.733 -2.814
C 0.228 -1.338 0.324
C 0.842 1.393 1.788
H -1.080 1.385 -1.304
H -1.946 -1.593 -1.310
H 0.734 2.064 -0.216
C 0.019 0.052 -0.151
F 2.232 -1.132 1.624
O 1.669 2.381 2.175
F 2.447 -1.500 -0.492
F 1.771 -3.071 0.818
O -0.635 -2.166 0.466
C -2.937 -0.077 -2.380
C -0.997 0.349 -0.988
C 0.958 1.134 0.305
C -1.984 -0.544 -1.562
O 0.113 0.808 2.542

Structure: C=C/C=C(/CC(=O)O)C(=O)C(F)(F)F

21
C8H7F3O3
C -1.171 1.679 1.325
C -1.160 0.099 -1.345
H 0.885 1.753 0.840
H -0.179 2.378 -0.401
F -2.415 -1.181 -2.886
H 3.538 -1.748 1.689
F -1.525 -2.257 -1.250
C -0.058 0.242 -0.377
H 2.623 -2.662 0.368
O -1.934 0.997 -1.582
C -0.051 1.569 0.318
C 0.825 -0.752 -0.147
O -1.873 0.777 1.693
C -1.358 -1.239 -2.100
H 0.737 -1.672 -0.707
C 1.910 -0.724 0.812
O -1.280 2.937 1.790
H -2.006 2.931 2.426
C 2.738 -1.767 0.965
F -0.290 -1.515 -2.861
H 2.045 0.154 1.429

Structure: C=C/C=C(\CC(=O)O)C(=O)C(F)(F)F

20
C8H9NO2
O -0.579 1.864 -0.130
C 1.222 0.573 -2.362
N 2.182 1.191 -2.178
C -0.523 -1.430 -0.414
H 0.774 -0.954 1.840
H -0.833 0.435 -2.210
C -0.288 -0.734 1.941
H -2.081 -1.613 0.932
C -0.472 0.792 2.023
O 1.424 1.434 0.784
C -1.047 -1.328 0.780
H -1.525 1.052 2.095
H 0.057 1.171 2.896
H 1.727 1.725 -0.091
H -0.128 -0.503 -3.538
H -0.634 -1.180 2.873
C 0.044 -1.430 -1.593
H 0.603 -2.290 -1.937
C -0.007 -0.214 -2.495
C 0.083 1.439 0.784

Structure: N#CCC=C=CCCC(=O)O

31
C14H16O
C -1.354 2.502 -1.223
C 0.968 -1.671 0.778
H 0.908 1.571 1.771
C -1.728 1.476 -0.368
C 0.916 -0.685 -1.633
H 1.339 -1.452 2.810
C 0.278 1.830 0.933
H -0.781 -1.199 -0.370
H -0.586 -1.435 -3.033
C -0.761 -0.190 3.728
H 1.568 3.387 0.236
C 0.661 -1.207 2.001
H 1.038 -1.977 -3.492
H -2.645 0.924 -0.515
H -1.611 0.412 4.010
H 0.609 0.354 -1.729
C 0.395 -1.718 -2.654
O -1.349 0.110 1.493
H 0.130 3.988 -1.687
C 0.245 -1.527 -0.512
H 1.202 -3.292 -1.372
H -0.152 -0.635 4.499
H -1.994 2.759 -2.055
H 2.002 -0.735 -1.544
C 0.643 2.855 0.063
C -0.479 -0.406 2.439
C -0.163 3.194 -1.016
C -0.905 1.140 0.704
H -0.566 -3.413 -1.479
C 0.277 -2.726 -1.493
H 1.895 -2.234 0.708

Structure: C=C(/C=C\C1CCC1)Oc1ccccc1